## Computed dissociation curves of CS and C1CCOC1, S···O (isolated molecules, molecules kept rigid in the shapes that they have in contact, zero with the same shapes far apart, ±0.4 kJ/mol)

| distance (Å) | energy (kJ/mol) |
| --- | --- |
| 2.88 | -11 |
| 3.08 | -17 |
| 3.28 | -19 |
| 3.48 | -18 |
| 3.68 | -16 |
| 3.98 | -12 |
| 4.28 | -9 |
| 4.78 | -6 |
| 5.28 | -4 |
| 6.28 | -2 |
| 7.28 | -1 |
| 9.28 | 0 |